## Calculated electron affinities of radicals (isolated molecules, 298.15 K, ±0.5 kcal/mol)

radical,anion,electron affinity (kcal/mol)
COC(C)(C)[CH]C(N)=O,COC(C)(C)[CH-]C(N)=O,40.5
[NH]c1csc(C(N)=O)n1,[NH-]c1csc(C(N)=O)n1,44.4
N=C(CC1CO1)O[CH]C=O,N=C(CC1CO1)O[CH-]C=O,49.2
COC(C)(C)CC([NH])=O,COC(C)(C)CC([NH-])=O,68.1
CS(=O)[CH]C(=O)F,CS(=O)[CH-]C(=O)F,70.9
[NH]C(=O)c1nc(N)cs1,[NH-]C(=O)c1nc(N)cs1,74.1